Bonds broken and formed (calculated, gas phase, 298.15 K, bond dissociation enthalpies in kcal/mol, ±0.6 kcal/mol)

CN(C)c1ccsc1 + chlorine, ClCl -> hydrogen chloride, Cl + CN(C)c1csc(Cl)c1; broken H-C in CN(C)c1ccsc1 117.4, Cl-Cl in chlorine, ClCl 57.8; formed H-Cl in hydrogen chloride, Cl 103.0, C-Cl in CN(C)c1csc(Cl)c1 97.9; ΔH 175.2 - 200.9 = -25.7 kcal/mol

O=C(CC1CC1)N=Cc1ccncc1 + chlorine, ClCl -> hydrogen chloride, Cl + O=C(CC1(Cl)CC1)N=Cc1ccncc1; broken H-C in O=C(CC1CC1)N=Cc1ccncc1 106.9, Cl-Cl in chlorine, ClCl 57.8; formed H-Cl in hydrogen chloride, Cl 103.0, C-Cl in O=C(CC1(Cl)CC1)N=Cc1ccncc1 91.9; ΔH 164.7 - 194.9 = -30.2 kcal/mol